**Isomers (calculated, isolated molecules, 298.15 K)**

**C5H3F3O3 (±0.5 kcal/mol)**

| isomer | enthalpy above the lowest of these (kcal/mol) |
| --- | --- |
| O=C=C(CC(F)(F)F)C(=O)O | 0.0 |
| O=C(O)C1=C[C@H]1OC(F)(F)F | 46.6 |

**C17H18 (±0.3 kcal/mol)**

| isomer | enthalpy above the lowest of these (kcal/mol) |
| --- | --- |
| CCC/C=C/c1cccc(-c2ccccc2)c1 | 0.0 |
| CCC/C=C\c1cccc(-c2ccccc2)c1 | 1.5 |

**C7H9F2NOS (±0.2 kcal/mol)**

| isomer | enthalpy above the lowest of these (kcal/mol) |
| --- | --- |
| C=C[C@H](S/C=C/C(F)F)C(N)=O | 0.0 |
| C=C[C@H](S/C=C\C(F)F)C(N)=O | 0.8 |

**C5H12O3Si (±0.19 kcal/mol)**

| isomer | enthalpy above the lowest of these (kcal/mol) |
| --- | --- |
| CO[C@](O)([SiH3])C[C@H]1CO1 | 0.0 |
| CO[C@](O)([SiH3])C[C@@H]1CO1 | 1.0 |

**C14H17N7O2S (±1 kcal/mol)**

| isomer | enthalpy above the lowest of these (kcal/mol) |
| --- | --- |
| COC(=O)[C@]1(/N=N/c2nccs2)c2ncnnc2CC[C@H]1N(C)C | 0.0 |
| CCO[C@]1(NN)Cc2nnsc2[C@@]1(C)C#Cc1ncnc(O)c1N | 7.9 |

**C8H8F3N (±0.5 kcal/mol)**

| isomer | enthalpy above the lowest of these (kcal/mol) |
| --- | --- |
| FC(F)(F)CCc1ccccn1 | 0.0 |
| CNc1ccccc1C(F)(F)F | 6.0 |
| CN(c1ccccc1)C(F)(F)F | 8.8 |

**C6H9F2N3 (±0.5 kcal/mol)**

| isomer | enthalpy above the lowest of these (kcal/mol) |
| --- | --- |
| C[C@H](CC(F)F)c1ncn[nH]1 | 0.0 |
| CC(C)n1cnnc1C(F)F | 12.7 |
| CN(C)c1cn(C(F)F)cn1 | 14.6 |
| N#CC1(CC(F)F)NCCN1 | 17.6 |
| CC(C)C(F)(F)c1cnn[nH]1 | 18.2 |

**C12H14O3 (±0.2 kcal/mol)**

| isomer | enthalpy above the lowest of these (kcal/mol) |
| --- | --- |
| C=C[C@H](OC)O/C=C\Oc1ccccc1 | 0.0 |
| C=C[C@H](OC)O/C=C/Oc1ccccc1 | 1.1 |